## Vibrations, computed (isolated molecules, harmonic)

### N#CC[C@@H]1C(=O)NC(=O)[C@H]1C#N, C7H5N3O2

Harmonic vibrations (cm^-1): 37, 64, 100, 122, 137, 196, 236, 330, 360, 384, 442, 489, 493, 598, 621, 636, 663, 682, 752, 829, 876, 922, 989, 1027, 1061, 1130, 1194, 1217, 1246, 1285, 1323, 1349, 1363, 1381, 1394, 1473, 1821, 1865, 2300, 2305, 3048, 3074, 3081, 3129, 3618
Zero-point energy: 3.201 eV
Entropy at 298.15 K (vibrations below 60 cm^-1 counted as 60): 429.9 J/(mol K)
Rotational constants (GHz): 1.195, 0.836, 0.658

### N#CC[C@@H]1C(=O)NC(=O)[C@@H]1C(N)=O, C7H7N3O3

Harmonic vibrations (cm^-1): 52, 65, 71, 107, 149, 211, 240, 271, 329, 377, 383, 405, 444, 473, 563, 587, 610, 636, 649, 679, 713, 736, 790, 812, 888, 912, 976, 988, 1030, 1120, 1150, 1205, 1218, 1244, 1267, 1301, 1334, 1361, 1379, 1384, 1401, 1468, 1628, 1757, 1800, 1845, 2294, 3045, 3084, 3122, 3151, 3547, 3618, 3707
Zero-point energy: 4.003 eV
Entropy at 298.15 K (vibrations below 60 cm^-1 counted as 60): 446.9 J/(mol K)
Rotational constants (GHz): 1.124, 0.797, 0.656

### N#CC[C@@H]1C(=O)NC(=O)[C@@H]1C1CCC1, C10H12N2O2

Harmonic vibrations (cm^-1): 40, 64, 83, 115, 123, 146, 176, 212, 239, 291, 366, 374, 411, 437, 503, 571, 609, 638, 647, 654, 726, 749, 773, 808, 850, 896, 915, 933, 942, 957, 973, 985, 1032, 1058, 1111, 1136, 1169, 1188, 1202, 1235, 1244, 1256, 1266, 1271, 1276, 1295, 1301, 1328, 1339, 1362, 1374, 1387, 1398, 1480, 1487, 1495, 1522, 1800, 1842, 2300, 3047, 3052, 3063, 3074, 3079, 3081, 3090, 3109, 3127, 3132, 3147, 3621
Zero-point energy: 5.764 eV
Entropy at 298.15 K (vibrations below 60 cm^-1 counted as 60): 468.2 J/(mol K)
Rotational constants (GHz): 0.783, 0.680, 0.462